**Calculated bonds broken and formed (isolated molecules, 298.15 K, bond dissociation enthalpies in kcal/mol, ±0.5 kcal/mol)**

FCC1COCO1 + OO (hydrogen peroxide) -> OCF + OC1COCO1: ΔH -63.6 kcal/mol
  broken: C-C in FCC1COCO1 88.9, O-O in OO (hydrogen peroxide) 50.1
  formed: C-O in OCF 103.1, C-O in OC1COCO1 99.5